Geometry (calculated, gas phase, Å, at the energy minimum)

17
C6H8N2O
C 1.7612 0.0092 1.7660
N 0.8379 -0.5186 2.5753
H 2.7533 0.1245 2.1805
C -0.1520 0.7179 -1.4341
H -2.0405 -0.4950 -0.5773
O -2.0363 -0.5237 0.4002
H 0.7627 0.9510 -1.9844
C 0.2069 0.2438 -0.0535
H -0.7270 1.6423 -1.3508
H 2.2727 0.8223 -0.1521
C 1.4902 0.3953 0.4616
H -1.1357 -1.1147 2.7349
C -0.7547 -0.3242 0.7857
C -0.3870 -0.6830 2.0831
H -1.3539 0.1132 -2.9890
N -1.0108 -0.2610 -2.1152
H -0.4869 -1.0994 -2.3307
SMILES: NCc1ccncc1O

18
C6H7N3O2
H -0.6800 -1.8894 -0.7861
H -1.9327 -0.6871 -0.9115
N 1.6804 2.0131 0.7807
C 0.7944 0.4400 -0.7808
C -1.1896 -1.0990 -0.2304
C 1.7023 1.4247 -0.4116
H -1.2713 -2.1831 1.5031
N 0.9157 -0.0901 -2.1376
N -1.8708 -1.5670 0.9699
C 0.7393 1.5954 1.6317
C -0.1948 -0.0097 0.0945
O -0.1049 -0.4919 -2.6819
H -0.9259 0.3078 2.0745
H -2.6840 -2.1054 0.7090
C -0.1919 0.6067 1.3427
H 2.4574 1.7420 -1.1162
O 2.0246 -0.0842 -2.6502
H 0.7318 2.0773 2.6004
SMILES: NCc1ccncc1[N+](=O)[O-]

16
C6H7BrN2
N 1.5151 -1.6992 0.5509
C 1.9978 0.6340 0.2570
H 2.7335 1.4208 0.1881
H -1.8524 1.2000 -1.5939
C 0.6435 0.9082 0.1599
C -1.7830 0.0994 0.1240
C 0.2207 -1.3953 0.4550
H -1.9688 -0.4011 -1.8471
H -0.4702 -2.2262 0.5441
C -0.2966 -0.1134 0.2554
Br 0.0946 2.6996 -0.0942
H 3.4281 -0.9420 0.5292
H -2.0882 0.9402 0.7459
H -2.2922 -0.7843 0.5080
N -2.2611 0.3478 -1.2327
C 2.3791 -0.6885 0.4503
SMILES: NCc1cnccc1Br

19
C7H7F3N2
F -0.8648 0.6443 2.8917
C -0.5023 -0.3774 -1.7069
H 1.7514 0.9380 -1.7131
H -2.5111 -0.2690 1.4909
N 2.5506 -0.5085 -0.4604
C 1.5882 0.5635 -0.7028
C -1.9127 -0.2917 0.5936
C -0.0328 0.7649 1.8576
H 2.4604 -0.8460 0.4885
H 0.0354 -0.4141 -2.6478
C 0.1392 0.1471 -0.5844
C -2.4327 -0.8060 -0.5872
H -3.4420 -1.1936 -0.6159
H 1.8145 1.3818 -0.0244
N -1.7486 -0.8496 -1.7306
F 0.2479 2.0669 1.7269
F 1.1113 0.1525 2.2009
C -0.6112 0.1900 0.5931
H 2.3592 -1.2931 -1.0699
SMILES: NCc1cnccc1C(F)(F)F

20
C7H9N3O
O 3.0267 -0.1854 0.3419
H -2.0018 -1.6815 -0.2895
H 1.8870 1.2282 2.0260
H -1.6846 0.1174 -1.9542
C -0.8795 -0.3929 -1.4195
N -1.2342 2.2225 1.2451
C -0.0622 2.1353 1.8783
H -0.0394 -0.4939 -2.1056
C 1.8820 -0.5389 0.1156
N -1.2603 -1.7432 -0.9756
H -2.3604 1.4996 -0.3095
C 0.7302 0.3793 0.4441
H 0.0811 2.8084 2.7129
H 0.6051 -2.0568 -0.4806
C -1.4143 1.4014 0.2121
N 1.5676 -1.7438 -0.4057
H -1.6204 -2.2801 -1.7544
C 0.9396 1.2507 1.5084
C -0.4912 0.4555 -0.2385
H 2.3289 -2.3819 -0.5513
SMILES: NCc1cnccc1C(N)=O

23
C9H12N2
H -0.3411 3.1050 -0.4622
H 2.9590 -0.7896 -1.0341
C -0.2418 -0.2448 0.4614
H 2.5580 0.6787 -0.4827
H -1.6676 -3.0022 1.8214
C -0.8403 2.2075 -0.1306
C 0.2941 -0.8841 -0.6664
H 0.9668 1.5130 0.9086
C -0.9547 -1.0260 1.3643
H -1.5669 1.8025 -0.8191
N -0.6284 -3.0054 0.0486
C 1.1307 -0.1581 -1.6883
H -1.3802 -0.5829 2.2537
C -0.0496 1.2156 0.6835
H -0.8103 2.8292 2.0057
C 0.0574 -2.2486 -0.8121
H -2.0378 1.5447 1.6092
C -1.1177 -2.3852 1.1222
H 0.6808 0.8057 -1.9226
H 0.4444 -2.7617 -1.6861
N 2.5226 0.0841 -1.3002
H 1.1420 -0.7388 -2.6107
C -1.1192 2.0415 1.3365
SMILES: NCc1cnccc1C1CC1